Computed heats of reaction (isolated molecules, 298.15 K, machine-learned potential, ±4 kJ/mol)

{"reaction": "CC(=O)Nc1cccc(NC(C)=O)c1 + nitric acid, O[N+](=O)[O-] → CC(=O)Nc1cccc(NC(C)=O)c1[N+](=O)[O-] + water, O", "type": "nitration of the aromatic ring with nitric acid", "heat_of_reaction_kj_per_mol": -114.4}
{"reaction": "CC(=O)Nc1cccc(NC(C)=O)c1 + nitric acid, O[N+](=O)[O-] → CC(=O)Nc1cc(NC(C)=O)cc([N+](=O)[O-])c1 + water, O", "type": "nitration of the aromatic ring with nitric acid", "heat_of_reaction_kj_per_mol": -125.0}